**Electron affinities of radicals, computed (isolated molecules, 298.15 K, from a machine-learned potential, ±2 kJ/mol)**

radical                  anion                     electron affinity (kJ/mol)
[C]#Cc1cc(C2CC2)no1      [C-]#Cc1cc(C2CC2)no1      351
[C]#Cc1cc(C=O)no1        [C-]#Cc1cc(C=O)no1        387
[C]#Cc1cc(CC)no1         [C-]#Cc1cc(CC)no1         350
[C]#Cc1cc(CC)on1         [C-]#Cc1cc(CC)on1         340
[C]#Cc1cc(Cc2ccccc2)no1  [C-]#Cc1cc(Cc2ccccc2)no1  355
[C]#Cc1cc(Cc2ccccc2)on1  [C-]#Cc1cc(Cc2ccccc2)on1  338
[C]#Cc1cc(Cl)no1         [C-]#Cc1cc(Cl)no1         382
[C]#Cc1cc(F)no1          [C-]#Cc1cc(F)no1          382
[C]#Cc1cc(F)on1          [C-]#Cc1cc(F)on1          366
[C]#Cc1cc(N(C)C)no1      [C-]#Cc1cc(N(C)C)no1      345